Calculated electron affinities of radicals (isolated molecules, 298.15 K, ±3 kJ/mol):

radical,anion,electron affinity (kJ/mol)
[CH2]C(=O)c1cc(C(=O)O)nc(C(C)=O)n1,[CH2-]C(=O)c1cc(C(=O)O)nc(C(C)=O)n1,282.5
CC(=O)c1cc(C([O])=O)nc(C(C)=O)n1,CC(=O)c1cc(C(=O)[O-])nc(C(C)=O)n1,409.1
[CH2]C(=O)c1nc(C(C)=O)cc(C(=O)O)n1,[CH2-]C(=O)c1nc(C(C)=O)cc(C(=O)O)n1,269.0
[C]#Cc1ncc(OC)cn1,[C-]#Cc1ncc(OC)cn1,324.9